Bond lengths and angles, calculated (isolated molecules, atoms numbered as in the SMILES, hydrogens last):

Br[C@@H](c1c2ncncc2cc2ccnnc12)n1cncn1:

| bond | length (Å) |
| --- | --- |
| Br1-C2 | 1.945 |
| C2-C3 | 1.502 |
| C3:C4 | 1.400 |
| C4:N5 | 1.374 |
| N5:C6 | 1.298 |
| C6:N7 | 1.378 |
| N7:C8 | 1.300 |
| C8:C9 | 1.429 |
| C9:C10 | 1.386 |
| C10:C11 | 1.397 |
| C11:C12 | 1.413 |
| C12:C13 | 1.361 |
| C13:N14 | 1.372 |
| N14:N15 | 1.289 |
| N15:C16 | 1.376 |
| C2-N17 | 1.442 |
| N17:C18 | 1.347 |
| C18:N19 | 1.318 |
| N19:C20 | 1.360 |
| C20:N21 | 1.319 |
| C16:C3 | 1.407 |
| N21:N17 | 1.359 |
| C9:C4 | 1.424 |
| C16:C11 | 1.421 |

| angle | value (degrees) |
| --- | --- |
| Br1-C2-C3 | 110.9 |
| Br1-C2-N17 | 111.0 |
| C3-C2-N17 | 114.4 |
| C2-C3-C4 | 118.3 |
| C2-C3-C16 | 123.5 |
| C4-C3-C16 | 118.2 |
| C3-C4-N5 | 119.8 |
| C3-C4-C9 | 120.3 |
| N5-C4-C9 | 120.0 |
| C4-N5-C6 | 117.2 |
| N5-C6-N7 | 127.8 |
| C6-N7-C8 | 115.7 |
| N7-C8-C9 | 123.2 |
| C8-C9-C10 | 122.7 |

Br[C@@H](c1nnon1)[C@@H](/C=N/C1C[C@@H]2CCCC[C@H]2C1)n1cncn1:

| bond | length (Å) |
| --- | --- |
| Br1-C2 | 1.945 |
| C2-C3 | 1.481 |
| C3:N4 | 1.381 |
| N4:N5 | 1.253 |
| N5:O6 | 1.393 |
| O6:N7 | 1.353 |
| C2-C8 | 1.530 |
| C8-C9 | 1.506 |
| C9=N10 | 1.264 |
| N10-C11 | 1.456 |
| C11-C12 | 1.545 |
| C12-C13 | 1.523 |
| C13-C14 | 1.517 |
| C14-C15 | 1.530 |
| C15-C16 | 1.529 |
| C16-C17 | 1.530 |
| C17-C18 | 1.517 |
| C18-C19 | 1.525 |
| C8-N20 | 1.452 |
| N20:C21 | 1.345 |
| C21:N22 | 1.318 |
| N22:C23 | 1.358 |
| C23:N24 | 1.322 |
| N7:C3 | 1.298 |
| C19-C11 | 1.551 |
| N24:N20 | 1.355 |
| C18-C13 | 1.526 |

| angle | value (degrees) |
| --- | --- |
| Br1-C2-C3 | 109.1 |
| Br1-C2-C8 | 109.3 |
| C3-C2-C8 | 111.8 |
| C2-C3-N4 | 123.6 |
| C2-C3-N7 | 124.9 |
| N4-C3-N7 | 111.6 |
| C3-N4-N5 | 107.3 |
| N4-N5-O6 | 108.0 |
| N5-O6-N7 | 108.7 |
| O6-N7-C3 | 104.4 |
| C2-C8-C9 | 112.1 |
| C2-C8-N20 | 107.8 |
| C9-C8-N20 | 110.0 |
| C8-C9-N10 | 119.7 |